Calculated tautomers (gas phase, 298.15 K, ±0.5 kcal/mol)

{"tautomer_a": "C=CCC1CCC(C#N)C1=O", "tautomer_b": "C=CCC1CCC(C#N)=C1O", "delta_h_a_to_b_kcal_per_mol": 3.2, "delta_g_a_to_b_kcal_per_mol": 3.0, "b_at_equilibrium": "<1"}
{"tautomer_a": "C=CCC1CCC(C#N)C1=O", "tautomer_b": "C=CCC1=C(O)C(C#N)CC1", "delta_h_a_to_b_kcal_per_mol": 7.9, "delta_g_a_to_b_kcal_per_mol": 7.9, "b_at_equilibrium": "<1"}
{"tautomer_a": "C=CCC1CCC(C(F)(F)F)C1=O", "tautomer_b": "C=CCC1=C(O)C(C(F)(F)F)CC1", "delta_h_a_to_b_kcal_per_mol": 7.6, "delta_g_a_to_b_kcal_per_mol": 7.9, "b_at_equilibrium": "<1"}
{"tautomer_a": "C=CCC1CCC(C(F)(F)F)C1=O", "tautomer_b": "C=CCC1CCC(C(F)(F)F)=C1O", "delta_h_a_to_b_kcal_per_mol": 8.0, "delta_g_a_to_b_kcal_per_mol": 8.3, "b_at_equilibrium": "<1"}
{"tautomer_a": "C=CCC1CCC(CC=C)C1=O", "tautomer_b": "C=CCC1=C(O)C(CC=C)CC1", "delta_h_a_to_b_kcal_per_mol": 10.4, "delta_g_a_to_b_kcal_per_mol": 10.4, "b_at_equilibrium": "<1"}